Computed isomers (gas phase, 298.15 K):

C17H23N3S (±0.013 eV):

isomer: relative enthalpy (eV)
- CC(C)[C@H]1C[C@@H]1/N=N/[C@H]1CSCc2c1ccc1c2CCN1: 0.000
- CC(C)[C@H]1C[C@@H]1/N=N/[C@@H]1CSCc2c1ccc1c2CCN1: 0.003
- CC(C)[C@H]1C[C@H]1/N=N/[C@@H]1CSCc2c1ccc1c2CCN1: 0.021
- CC(C)[C@H]1C[C@H]1/N=N/[C@H]1CSCc2c1ccc1c2CCN1: 0.033

C12H24N2OSi (±0.03 eV):

- CC(=O)N[C@]12CCC[C@H]1CCN2[Si](C)(C)C: 0.000
- C[Si](C)(C)[C@]12CCCC[C@H]1CN[C@H]2C(N)=O: 0.586
- CC(=O)/C=C/N(NC1CCCC1)[Si](C)(C)C: 1.900
- C[Si](C)(C)C(=O)[C@]12CNC[C@H]1CCCCN2: 2.026

C3H8ClNO2S (±0.016 eV):

- CS(=O)(=O)C[C@H](N)Cl: 0.000
- CS(=O)(=O)[C@H](Cl)CN: 0.322
- CS(=O)(=O)CNCCl: 0.352

C9H17ClOSi (±0.01 eV):

- C[Si](C)(C)[C@H]1CC[C@@H](CCl)C1=O: 0.000
- C[Si](C)(C)[C@H]1CC[C@H](CCl)C1=O: 0.002